**Spider of single atoms of C, C39, computed**

Start (Å):
C 1.59 -0.01 -0.02
C 0.72 1.28 -0.16
C -0.31 1.49 -0.02
C -1.24 0.51 -0.05
C -1.23 -0.50 -0.06
C -0.37 -1.35 0.01
C 0.97 -1.12 -0.12
C 2.57 1.14 0.77
C 3.78 1.51 1.24
C 4.52 1.96 -0.03
C 5.52 2.28 -0.96
C 1.12 2.70 0.64
C 1.54 3.77 1.16
C 1.93 4.63 0.07
C 2.17 5.51 -1.01
C -1.04 2.59 0.61
C -1.61 3.79 1.20
C -1.95 4.65 0.05
C -2.38 5.49 -1.02
C -2.64 1.17 0.57
C -3.76 1.51 1.21
C -4.56 1.88 0.09
C -5.47 2.25 -0.98
C -2.56 -1.12 0.77
C -3.66 -1.49 1.24
C -4.42 -2.00 0.09
C -5.48 -2.27 -0.91
C -1.03 -2.60 0.59
C -1.59 -3.83 1.18
C -1.87 -4.53 0.10
C -2.21 -5.48 -1.04
C 1.01 -2.72 0.72
C 1.61 -3.80 1.26
C 1.86 -4.58 0.07
C 2.38 -5.44 -0.92
C 2.78 -1.05 0.73
C 3.63 -1.48 1.21
C 4.63 -1.82 0.12
C 5.24 -2.27 -1.01

Relaxed: C39
Energy released: 6743 kJ/mol, ±2%

Relaxed positions (Å):
C 1.44 -0.16 0.31
C 0.76 1.12 0.21
C -0.54 1.60 0.09
C -1.79 0.88 0.03
C -1.89 -0.58 0.08
C -0.82 -1.45 0.20
C 0.66 -1.33 0.31
C 2.81 0.11 0.39
C 3.03 1.58 0.34
C 4.22 2.20 0.39
C 5.36 2.78 0.43
C 1.71 2.16 0.23
C 1.06 3.38 0.13
C 1.38 4.72 0.09
C 0.79 5.82 -0.00
C -0.43 3.03 0.04
C -1.32 4.04 -0.07
C -1.32 5.31 -0.12
C -0.47 6.35 -0.11
C -2.94 1.59 -0.08
C -4.03 2.21 -0.17
C -5.15 2.88 -0.27
C -6.24 3.54 -0.36
C -3.18 -1.15 0.00
C -4.20 -1.82 -0.05
C -4.95 -2.95 -0.07
C -4.72 -4.17 -0.01
C -0.68 -2.91 0.27
C -1.51 -3.95 0.24
C -2.52 -4.72 0.19
C -3.76 -5.12 0.10
C 0.79 -2.73 0.38
C 1.89 -3.56 0.49
C 2.98 -4.12 0.58
C 4.35 -4.12 0.67
C 3.83 -0.83 0.49
C 4.69 -1.70 0.58
C 5.13 -3.00 0.67
C 5.77 -4.28 0.76


**Star of single atoms of H, H20**

Start (Å):
H -0.38 2.50 -0.03
H -0.62 1.56 0.06
H -0.87 0.62 0.03
H -1.15 -0.17 -0.06
H -1.54 -1.11 -0.03
H -1.86 -2.08 0.11
H -0.76 -1.97 0.05
H -0.06 -1.26 0.03
H 0.65 -0.82 0.04
H 1.40 -0.12 -0.01
H 2.20 0.27 -0.03
H 2.98 0.94 0.13
H 1.34 1.02 -0.09
H 0.40 1.01 0.01
H -1.29 1.05 -0.05
H -2.17 1.02 -0.06
H -2.21 0.41 0.07
H 0.80 -1.76 -0.01
H 1.55 -2.40 -0.01
H 1.40 -1.27 0.04

Relaxed: 10 H2
Energy released: 2476 kJ/mol, ±2%

Relaxed positions (Å):
H 0.05 5.07 0.13
H -0.31 4.42 0.08
H -1.32 1.60 -0.13
H -3.02 -0.79 -0.35
H -3.20 -1.51 -0.34
H -2.84 -4.60 0.10
H -2.27 -4.14 0.23
H -0.33 -1.34 0.10
H 0.34 -1.02 0.17
H 3.40 -1.06 0.28
H 5.59 0.69 0.21
H 5.47 1.42 0.30
H 2.37 1.63 -0.04
H 1.78 2.08 0.03
H -1.92 2.03 -0.18
H -5.05 1.95 -0.21
H -5.09 1.22 -0.09
H 1.34 -3.93 -0.03
H 1.69 -4.58 -0.14
H 3.14 -1.72 0.04


**Stick-man of single atoms of C, H, N and O, C5H4N4O5**

Start (Å):
C (1.28, -0.01, -0.04); O (-0.48, 1.03, 0.02); H (-1.14, -0.02, 0.03); C (-0.55, -1.02, 0.01); N (0.67, -1.02, -0.04); O (0.03, -2.46, -0.06); H (0.03, -3.62, -0.02); C (-0.01, -4.84, 0.05); N (-2.88, -0.34, 0.03); O (-1.76, -1.03, -0.04); H (1.48, -2.37, 0.01); C (2.78, -2.15, -0.03); N (-2.03, -7.93, -0.03); O (-1.50, -7.06, 0.02); H (-0.95, -6.15, 0.00); C (0.92, -6.15, -0.08); N (1.44, -7.11, 0.02); O (2.04, -7.94, -0.01)

Relaxed: C3H2N2O3, C2H2NO and NO
Energy released: 3332 kJ/mol, ±2%

Heated to 2200 K, 1.5 ps at each temperature: C2H2N2O, C2H2NO, CO2 and NO


**Tree of single atoms of Br and K, K6Br6**

Start (Å):
Br (0.01, 0.06, -0.05); K (-0.03, 3.35, 0.07); Br (-0.01, 6.55, 0.08); K (0.02, 9.69, -0.09); Br (0.05, 12.87, 0.04); K (0.05, 16.31, 0.06); Br (-6.93, 6.95, -0.08); K (-3.50, 5.72, -0.07); Br (3.36, 5.91, -0.08); K (6.87, 6.91, -0.09); Br (-4.58, 12.79, 0.12); K (4.61, 12.80, -0.12)

Relaxed: K6Br6
Energy released: 242 kcal/mol, ±2%